A relaxed molecule, computed positions (nm). Atoms in the order of the SMILES, hydrogens last

CC(=O)CCC[C@H](Cl)P(C)C:

Positions:
C1 -0.2259 -0.1584 -0.3129
C2 -0.1723 -0.0880 -0.1909
O3 -0.1753 -0.1395 -0.0812
C4 -0.1154 0.0507 -0.2130
C5 -0.0481 0.1090 -0.0898
C6 0.0840 0.0392 -0.0598
C7 0.1522 0.0898 0.0668
Cl8 0.3129 0.0072 0.0789
P9 0.0458 0.0723 0.2178
C10 0.0305 -0.1099 0.2275
C11 0.1682 0.1033 0.3503
H12 -0.2960 -0.0940 -0.3660
H13 -0.1437 -0.1800 -0.3813
H14 -0.2745 -0.2510 -0.2840
H15 -0.0468 0.0465 -0.2980
H16 -0.1988 0.1136 -0.2455
H17 -0.0307 0.2157 -0.1052
H18 -0.1159 0.0997 -0.0051
H19 0.0677 -0.0681 -0.0498
H20 0.1527 0.0535 -0.1435
H21 0.1766 0.1956 0.0571
H22 0.1272 -0.1595 0.2188
H23 -0.0366 -0.1454 0.1494
H24 -0.0138 -0.1349 0.3239
H25 0.2538 0.0362 0.3442
H26 0.1184 0.0900 0.4463
H27 0.2031 0.2064 0.3447